# Reaction enthalpies from bond strengths, calculated (isolated molecules, 298.15 K, bond dissociation enthalpies in kJ/mol, ±1.9 kJ/mol)

BrC1=NCCO1 + chlorine, ClCl → ClC1COC(Br)=N1 + hydrogen chloride, Cl; broken C-H in BrC1=NCCO1 369, Cl-Cl in chlorine, ClCl 242; formed C-Cl in ClC1COC(Br)=N1 305, H-Cl in hydrogen chloride, Cl 431; ΔH 611 - 736 = -125 kJ/mol